Conformers (calculated, gas phase, atoms numbered as in the SMILES, hydrogens last, ±0.1 kcal/mol):

C#CCC/C(Cc1ccccc1)=N\O

conformer: shape | ΔE (kcal/mol)
1: C2-C3-C4-C5 63°; C3-C4-C5-C6 -102°; C4-C5-C6-C7 -63°; C5-C6-C7-C8 -66°; C5-N13-O14-H27 179° | 0.00
2: C2-C3-C4-C5 -179°; C3-C4-C5-C6 -99°; C4-C5-C6-C7 62°; C5-C6-C7-C8 -104°; C5-N13-O14-H27 178° | 0.01
3: C2-C3-C4-C5 178°; C3-C4-C5-C6 -98°; C4-C5-C6-C7 -65°; C5-C6-C7-C8 -65°; C5-N13-O14-H27 179° | 0.71

C=C(C)/C(CB(O)O)=N/O

1: C1-C2-C4-C5 10°; C2-C4-C5-B6 -98°; C4-C5-B6-O7 -59°; C5-B6-O7-H18 0°; C5-B6-O8-H19 179°; hydrogen bond O7-H···O10 1.99 Å | 0.00
2: C1-C2-C4-C5 8°; C2-C4-C5-B6 -98°; C4-C5-B6-O7 126°; C5-B6-O7-H18 -1°; C5-B6-O8-H19 -2°; hydrogen bond O8-H···O10 2.00 Å | 3.13
3: C1-C2-C4-C5 -3°; C2-C4-C5-B6 101°; C4-C5-B6-O7 166°; C5-B6-O7-H18 178°; C5-B6-O8-H19 179° | 6.58

C=C(C)/C(CB(O)O)=N\O

1: C1-C2-C4-C5 -68°; C2-C4-C5-B6 -180°; C4-C5-B6-O7 -1°; C5-B6-O7-H18 1°; C5-B6-O8-H19 180°; hydrogen bond O7-H···N9 1.90 Å | 0.00
2: C1-C2-C4-C5 33°; C2-C4-C5-B6 -105°; C4-C5-B6-O7 139°; C5-B6-O7-H18 178°; C5-B6-O8-H19 3°; hydrogen bond O8-H···N9 2.18 Å | 1.69

C=C(C)/C(CC#N)=N/O

1: C1-C2-C4-C5 4°; C2-C4-C5-C6 -78°; C4-N8-O9-H17 180° | 0.00
2: C1-C2-C4-C5 -144°; C2-C4-C5-C6 53°; C4-N8-O9-H17 -179° | 3.13
3: C1-C2-C4-C5 -139°; C2-C4-C5-C6 -91°; C4-N8-O9-H17 -178° | 3.21

17
C=C(C)/C(CC#N)=N/O conformer 1, 0.00 kcal/mol
C -0.8194 -0.9110 -1.5033
C -0.3756 -0.8970 -0.2391
C -0.2436 -2.1546 0.5671
C 0.0312 0.3616 0.4009
C -0.1288 1.6842 -0.3120
C 0.9188 1.8948 -1.3113
N 1.7421 2.0548 -2.1067
N 0.5194 0.2671 1.5850
O 0.9077 1.5030 2.1011
H -1.1021 -1.8430 -1.9706
H -0.8913 -0.0205 -2.1099
H -0.5921 -3.0067 -0.0113
H -0.8185 -2.0889 1.4893
H 0.7940 -2.3199 0.8526
H -0.0870 2.4938 0.4108
H -1.0954 1.7167 -0.8119
H 1.2408 1.2657 2.9693

17
C=C(C)/C(CC#N)=N/O conformer 2, 3.13 kcal/mol
C -0.4490 -1.8688 -1.0114
C -0.1416 -0.5850 -0.8082
C -0.4174 0.4875 -1.8230
C 0.4914 -0.1630 0.4613
C 0.1280 1.1760 1.0631
C -1.3188 1.3347 1.2074
N -2.4635 1.4588 1.3083
N 1.3551 -0.9542 0.9795
O 1.8611 -0.4754 2.1946
H -0.8923 -2.1883 -1.9435
H -0.2614 -2.6123 -0.2517
H -0.8204 0.0485 -2.7318
H -1.1429 1.2122 -1.4517
H 0.4944 1.0300 -2.0784
H 0.5997 1.2889 2.0342
H 0.4935 1.9744 0.4152
H 2.4840 -1.1642 2.4359

17
C=C(C)/C(CC#N)=N/O conformer 3, 3.21 kcal/mol
C -0.4004 1.2580 1.8946
C -0.4103 0.2841 0.9802
C -1.2814 -0.9339 1.0929
C 0.4609 0.3735 -0.2109
C -0.0808 -0.0357 -1.5635
C 0.1822 -1.4474 -1.8455
N 0.3761 -2.5693 -2.0443
N 1.6559 0.8034 -0.0469
O 2.3555 0.8550 -1.2574
H 0.2302 2.1262 1.7754
H -1.0234 1.1926 2.7755
H -1.8870 -0.8823 1.9942
H -1.9542 -1.0305 0.2399
H -0.6785 -1.8419 1.1255
H 0.3879 0.5671 -2.3375
H -1.1562 0.1268 -1.5945
H 3.2235 1.1541 -0.9777

C=C(C)/C(CC#N)=N\O

1: C1-C2-C4-C5 66°; C2-C4-C5-C6 59°; C4-N8-O9-H17 180° | 0.00
2: C1-C2-C4-C5 -71°; C2-C4-C5-C6 66°; C4-N8-O9-H17 -179° | 0.44
3: C1-C2-C4-C5 142°; C2-C4-C5-C6 -57°; C4-N8-O9-H17 -176° | 0.64
4: C1-C2-C4-C5 -139°; C2-C4-C5-C6 -78°; C4-N8-O9-H17 174° | 1.26

17
C=C(C)/C(CC#N)=N\O conformer 1, 0.00 kcal/mol
C 0.7137 -0.1465 -1.7946
C 0.3823 -0.4385 -0.5359
C 0.1839 -1.8366 -0.0307
C 0.1372 0.6662 0.4277
C -1.0427 1.5779 0.2092
C -2.2958 0.8191 0.1911
N -3.2693 0.1963 0.1805
N 0.8327 0.9270 1.4678
O 1.9258 0.0649 1.5868
H 0.8889 -0.9308 -2.5173
H 0.8367 0.8749 -2.1282
H -0.8464 -1.9740 0.3008
H 0.3941 -2.5564 -0.8186
H 0.8370 -2.0325 0.8171
H -0.9433 2.0884 -0.7495
H -1.0784 2.3232 1.0010
H 2.3434 0.3775 2.3926

17
C=C(C)/C(CC#N)=N\O conformer 2, 0.44 kcal/mol
C -0.2018 -1.6663 0.6815
C -0.0954 -0.3365 0.6939
C 0.1125 0.4652 1.9464
C -0.1475 0.4359 -0.5746
C 1.0055 0.3720 -1.5463
C 1.1725 -0.9607 -2.1295
N 1.2984 -2.0129 -2.5903
N -1.0810 1.2394 -0.9190
O -2.1075 1.2735 0.0279
H -0.3450 -2.2212 -0.2340
H -0.1548 -2.2260 1.6054
H -0.6995 1.1769 2.0818
H 1.0431 1.0329 1.8929
H 0.1592 -0.1916 2.8121
H 0.8321 1.0891 -2.3464
H 1.9336 0.6352 -1.0369
H -2.7243 1.8952 -0.3650

17
C=C(C)/C(CC#N)=N\O conformer 3, 0.64 kcal/mol
C 0.6570 -1.7581 0.6561
C -0.1268 -0.7489 0.2642
C -1.5028 -0.9842 -0.2965
C 0.3283 0.6576 0.3068
C -0.0892 1.5868 -0.8115
C 0.3116 1.0853 -2.1276
N 0.6157 0.6733 -3.1636
N 1.0238 1.2534 1.2052
O 1.3844 0.4299 2.2699
H 0.3054 -2.7776 0.5765
H 1.6481 -1.5926 1.0443
H -2.2516 -0.3961 0.2360
H -1.7666 -2.0347 -0.2037
H -1.5577 -0.7165 -1.3525
H -1.1725 1.7135 -0.8169
H 0.3657 2.5597 -0.6410
H 1.8272 1.0494 2.8544

17
C=C(C)/C(CC#N)=N\O conformer 4, 1.26 kcal/mol
C -0.3013 -1.7235 1.1834
C 0.1803 -0.7511 0.4019
C 1.5782 -0.8005 -0.1503
C -0.6588 0.3986 -0.0048
C -0.5582 0.9133 -1.4266
C 0.6374 1.7300 -1.6486
N 1.5832 2.3733 -1.8150
N -1.5034 1.0631 0.6951
O -1.6142 0.6211 2.0112
H 0.3206 -2.5719 1.4341
H -1.3043 -1.6966 1.5765
H 2.1436 0.0900 0.1225
H 2.0969 -1.6752 0.2339
H 1.5823 -0.8564 -1.2397
H -1.4342 1.5251 -1.6302
H -0.5443 0.0823 -2.1320
H -2.2037 1.2783 2.3886

C=C(C)/C(CC(C)(C)C)=N/O

1: C1-C2-C4-C5 -8°; C2-C4-C5-C6 -91°; C4-C5-C6-C7 -60°; C4-N10-O11-H28 178° | 0.00
2: C1-C2-C4-C5 -141°; C2-C4-C5-C6 82°; C4-C5-C6-C7 173°; C4-N10-O11-H28 -176° | 2.10